# Length of the C=O bond by substituent, computed (gas phase)

{"substituent": "hydroxymethyl", "molecule": "O=C(NCO)NCO", "length_of_the_c_o_bond_angstrom": 1.226}
{"substituent": "dimethylphosphino", "molecule": "CP(C)NC(=O)NCO", "length_of_the_c_o_bond_angstrom": 1.223}
{"substituent": "tert-butyl", "molecule": "CC(C)(C)NC(=O)NCO", "length_of_the_c_o_bond_angstrom": 1.223}
{"substituent": "acetyl", "molecule": "CC(=O)NC(=O)NCO", "length_of_the_c_o_bond_angstrom": 1.220}
{"substituent": "H", "molecule": "NC(=O)NCO", "length_of_the_c_o_bond_angstrom": 1.219}
{"substituent": "carboxymethyl", "molecule": "O=C(O)CNC(=O)NCO", "length_of_the_c_o_bond_angstrom": 1.220}
{"substituent": "2-oxopropyl", "molecule": "CC(=O)CNC(=O)NCO", "length_of_the_c_o_bond_angstrom": 1.223}
{"substituent": "aminomethyl", "molecule": "NCNC(=O)NCO", "length_of_the_c_o_bond_angstrom": 1.223}
{"substituent": "silyl", "molecule": "O=C(N[SiH3])NCO", "length_of_the_c_o_bond_angstrom": 1.226}
{"substituent": "methoxymethyl", "molecule": "COCNC(=O)NCO", "length_of_the_c_o_bond_angstrom": 1.221}